# Bond dissociation enthalpies, computed (gas phase, 298.15 K, ±0.03 eV)

## CC1CC(Cc2cscc2NC(=O)C2CCC(CCO)CC2)S1

bond	radicals formed	bond dissociation enthalpy (eV)
C-C	methyl radical, [CH3] + O=C(Nc1cscc1CC1C[CH]S1)C1CCC(CCO)CC1	3.749
C-C	CC1C[CH]S1 + [CH2]c1cscc1NC(=O)C1CCC(CCO)CC1	3.263
C-C	[CH2]C1CC(C)S1 + O=C(Nc1[c]csc1)C1CCC(CCO)CC1	4.614
C-N	CC1CC(Cc2[c]csc2)S1 + [NH]C(=O)C1CCC(CCO)CC1	4.975
C-N	CC1CC(Cc2cscc2[NH])S1 + O=[C]C1CCC(CCO)CC1	3.558
C-C	CC1CC(Cc2cscc2N[C]=O)S1 + OCCC1CC[CH]CC1	3.843
C-C	CC1CC(Cc2cscc2NC(=O)C2CC[CH]CC2)S1 + [CH2]CO	3.842
C-C	[CH2]C1CCC(C(=O)Nc2cscc2CC2CC(C)S2)CC1 + [CH2]O	3.812
C-O	[CH2]CC1CCC(C(=O)Nc2cscc2CC2CC(C)S2)CC1 + hydroxyl radical, [OH]	4.143
C-H	[CH2]C1CC(Cc2cscc2NC(=O)C2CCC(CCO)CC2)S1 + hydrogen atom, [H]	4.390
C-H	C[C]1CC(Cc2cscc2NC(=O)C2CCC(CCO)CC2)S1 + hydrogen atom, [H]	4.100
C-H	CC1[CH]C(Cc2cscc2NC(=O)C2CCC(CCO)CC2)S1 + hydrogen atom, [H]	4.368
C-H	CC1C[C](Cc2cscc2NC(=O)C2CCC(CCO)CC2)S1 + hydrogen atom, [H]	3.974
C-H	CC1CC([CH]c2cscc2NC(=O)C2CCC(CCO)CC2)S1 + hydrogen atom, [H]	3.870
C-H	CC1CC(Cc2[c]scc2NC(=O)C2CCC(CCO)CC2)S1 + hydrogen atom, [H]	5.154
C-H	CC1CC(Cc2cs[c]c2NC(=O)C2CCC(CCO)CC2)S1 + hydrogen atom, [H]	5.115
N-H	CC1CC(Cc2cscc2[N]C(=O)C2CCC(CCO)CC2)S1 + hydrogen atom, [H]	4.201
C-H	CC1CC(Cc2cscc2NC(=O)[C]2CCC(CCO)CC2)S1 + hydrogen atom, [H]	3.975
C-H	CC1CC(Cc2cscc2NC(=O)C2[CH]CC(CCO)CC2)S1 + hydrogen atom, [H]	4.324
C-H	CC1CC(Cc2cscc2NC(=O)C2C[CH]C(CCO)CC2)S1 + hydrogen atom, [H]	4.364
C-H	CC1CC(Cc2cscc2NC(=O)C2CC[C](CCO)CC2)S1 + hydrogen atom, [H]	4.309
C-H	CC1CC(Cc2cscc2NC(=O)C2CCC([CH]CO)CC2)S1 + hydrogen atom, [H]	4.385
C-H	CC1CC(Cc2cscc2NC(=O)C2CCC(C[CH]O)CC2)S1 + hydrogen atom, [H]	4.156
O-H	CC1CC(Cc2cscc2NC(=O)C2CCC(CC[O])CC2)S1 + hydrogen atom, [H]	4.549

## CC(=O)c1cccc(-c2ccccc2)n1

bond	radicals formed	bond dissociation enthalpy (eV)
C-C	methyl radical, [CH3] + O=[C]c1cccc(-c2ccccc2)n1	3.840
C-C	acetyl radical, C[C]=O + [c]1cccc(-c2ccccc2)n1	4.063
C-C	CC(=O)c1ccc[c]n1 + phenyl radical, [c]1ccccc1	4.971
C-H	[CH2]C(=O)c1cccc(-c2ccccc2)n1 + hydrogen atom, [H]	4.148
C-H	CC(=O)c1[c]ccc(-c2ccccc2)n1 + hydrogen atom, [H]	5.006
C-H	CC(=O)c1c[c]cc(-c2ccccc2)n1 + hydrogen atom, [H]	4.860
C-H	CC(=O)c1cc[c]c(-c2ccccc2)n1 + hydrogen atom, [H]	4.856
C-H	CC(=O)c1cccc(-c2[c]cccc2)n1 + hydrogen atom, [H]	4.832
C-H	CC(=O)c1cccc(-c2c[c]ccc2)n1 + hydrogen atom, [H]	4.885
C-H	CC(=O)c1cccc(-c2cc[c]cc2)n1 + hydrogen atom, [H]	4.899

## CC(=O)NC1C(=O)NC(=O)C1C(F)(F)F

bond	radicals formed	bond dissociation enthalpy (eV)
C-C	methyl radical, [CH3] + O=[C]NC1C(=O)NC(=O)C1C(F)(F)F	3.980
C-N	acetyl radical, C[C]=O + [NH]C1C(=O)NC(=O)C1C(F)(F)F	4.218
C-N	CC([NH])=O + O=C1[CH]C(C(F)(F)F)C(=O)N1	3.992
C-C	CC(=O)NC1[CH]C(=O)NC1=O + F[C](F)F	4.025
C-F	CC(=O)NC1C(=O)NC(=O)C1[C](F)F + fluorine atom, [F]	5.488
C-H	[CH2]C(=O)NC1C(=O)NC(=O)C1C(F)(F)F + hydrogen atom, [H]	4.372
N-H	CC(=O)[N]C1C(=O)NC(=O)C1C(F)(F)F + hydrogen atom, [H]	4.739
C-H	CC(=O)N[C]1C(=O)NC(=O)C1C(F)(F)F + hydrogen atom, [H]	3.749
N-H	CC(=O)NC1C(=O)[N]C(=O)C1C(F)(F)F + hydrogen atom, [H]	5.414
C-H	CC(=O)NC1[C](C(F)(F)F)C(=O)NC1=O + hydrogen atom, [H]	4.297

## Fc1ccc(F)nn1

bond	radicals formed	bond dissociation enthalpy (eV)
C-F	fluorine atom, [F] + Fc1cc[c]nn1	5.434
C-H	Fc1[c]cc(F)nn1 + hydrogen atom, [H]	4.940

## COCOC(=O)C=Cc1ccncc1

bond	radicals formed	bond dissociation enthalpy (eV)
C-O	methyl radical, [CH3] + [O]COC(=O)C=Cc1ccncc1	3.578
C-O	methoxy radical, C[O] + [CH2]OC(=O)C=Cc1ccncc1	3.815
C-O	[CH2]OC + [O]C(=O)C=Cc1ccncc1	3.900
C-O	COC[O] + O=[C]C=Cc1ccncc1	4.172
C-C	COCO[C]=O + [CH]=Cc1ccncc1	4.520
C-C	[CH]=CC(=O)OCOC + [c]1ccncc1	5.080
C-H	[CH2]OCOC(=O)C=Cc1ccncc1 + hydrogen atom, [H]	4.253
C-H	CO[CH]OC(=O)C=Cc1ccncc1 + hydrogen atom, [H]	4.226
C-H	COCOC(=O)[C]=Cc1ccncc1 + hydrogen atom, [H]	4.864
C-H	COCOC(=O)C=[C]c1ccncc1 + hydrogen atom, [H]	4.566
C-H	COCOC(=O)C=Cc1[c]cncc1 + hydrogen atom, [H]	4.895
C-H	COCOC(=O)C=Cc1c[c]ncc1 + hydrogen atom, [H]	4.664